Conformers, calculated (gas phase, atoms numbered as in the SMILES, hydrogens last, ±0.004 eV)

C=CCNC(=O)NCC:

conformer,shape,relative energy (eV)
1,C1-C2-C3-N4 3°; C2-C3-N4-C5 87°; C3-N4-C5-O6 161°; N4-C5-N7-C8 -170°; C5-N7-C8-C9 77°,0.000
2,C1-C2-C3-N4 -122°; C2-C3-N4-C5 -162°; C3-N4-C5-O6 11°; N4-C5-N7-C8 -169°; C5-N7-C8-C9 75°,0.006
3,C1-C2-C3-N4 119°; C2-C3-N4-C5 80°; C3-N4-C5-O6 13°; N4-C5-N7-C8 -171°; C5-N7-C8-C9 -82°,0.010
4,C1-C2-C3-N4 -4°; C2-C3-N4-C5 -87°; C3-N4-C5-O6 -159°; N4-C5-N7-C8 173°; C5-N7-C8-C9 83°,0.022
5,C1-C2-C3-N4 -121°; C2-C3-N4-C5 -163°; C3-N4-C5-O6 11°; N4-C5-N7-C8 -171°; C5-N7-C8-C9 -84°,0.028

CC#C[C@@H]1C=CCC[C@H]1N:

conformer,shape,relative energy (eV)
1,C8-C9-N10-H22 -64°,0.000
2,C8-C9-N10-H22 -172°,0.054
3,C8-C9-N10-H22 -59°,0.094
4,C8-C9-N10-H22 -62°,0.105